## Bonds broken and formed (calculated, gas phase, 298.15 K, bond dissociation enthalpies in kcal/mol, ±0.5 kcal/mol)

NC(=O)CNCS + O → NC(=O)C(O)NCS + [H][H]
Broken: C-H in NC(=O)CNCS 87.1, O-H in O 118.6
Formed: C-O in NC(=O)C(O)NCS 88.6, H-H in [H][H] 104.1
ΔH = 205.7 - 192.7 = 13.0 kcal/mol